Conformers, computed (gas phase, atoms numbered as in the SMILES, hydrogens last, from a machine-learned potential, ±0.1 kcal/mol)

CCO[C@H]1[C@H]2C[C@@H](OC(=O)[C@@H]3CCc4scnc4O3)N[C@@H]2S[C@@H]1S:

| conformer | shape | ΔE (kcal/mol) |
| --- | --- | --- |
| 1 | C1-C2-O3-C4 -81°; C2-O3-C4-C5 160°; C6-C7-O8-C9 -68°; C7-O8-C9-O10 -3°; O8-C9-C11-C12 -47° | 0.00 |
| 2 | C1-C2-O3-C4 -178°; C2-O3-C4-C5 165°; C6-C7-O8-C9 -76°; C7-O8-C9-O10 0°; O8-C9-C11-C12 93° | 0.81 |
| 3 | C1-C2-O3-C4 -180°; C2-O3-C4-C5 164°; C6-C7-O8-C9 -72°; C7-O8-C9-O10 -3°; O8-C9-C11-C12 -77° | 0.94 |
| 4 | C1-C2-O3-C4 179°; C2-O3-C4-C5 163°; C6-C7-O8-C9 -72°; C7-O8-C9-O10 -2°; O8-C9-C11-C12 -79° | 0.94 |
| 5 | C1-C2-O3-C4 -179°; C2-O3-C4-C5 165°; C6-C7-O8-C9 -76°; C7-O8-C9-O10 3°; O8-C9-C11-C12 167° | 1.07 |

C#CCCC[C@H](Br)C(F)(F)F:

| conformer | shape | ΔE (kcal/mol) |
| --- | --- | --- |
| 1 | C2-C3-C4-C5 -52°; C3-C4-C5-C6 -52°; C4-C5-C6-Br7 -59°; C5-C6-C8-F9 -60° | 0.00 |
| 2 | C2-C3-C4-C5 62°; C3-C4-C5-C6 -178°; C4-C5-C6-Br7 -66°; C5-C6-C8-F9 58° | 0.41 |
| 3 | C2-C3-C4-C5 -63°; C3-C4-C5-C6 -179°; C4-C5-C6-Br7 -68°; C5-C6-C8-F9 57° | 0.75 |
| 4 | C2-C3-C4-C5 178°; C3-C4-C5-C6 -179°; C4-C5-C6-Br7 -68°; C5-C6-C8-F9 180° | 1.03 |
| 5 | C2-C3-C4-C5 -174°; C3-C4-C5-C6 -57°; C4-C5-C6-Br7 -60°; C5-C6-C8-F9 -60° | 1.30 |

C[C@H](c1nnc(NO)c(C#N)n1)[C@@H]1CCCNC1:

| conformer | shape | ΔE (kcal/mol) |
| --- | --- | --- |
| 1 | C1-C2-C3-N4 114°; N5-C6-N7-O8 132°; C6-N7-O8-H24 117°; C1-C2-C13-C14 -58°; C2 on C13 equatorial | 0.00 |
| 2 | C1-C2-C3-N4 115°; N5-C6-N7-O8 -132°; C6-N7-O8-H24 -117°; C1-C2-C13-C14 -58°; C2 on C13 equatorial | 0.02 |
| 3 | C1-C2-C3-N4 135°; N5-C6-N7-O8 133°; C6-N7-O8-H24 117°; C1-C2-C13-C14 -172°; C2 on C13 equatorial | 0.19 |
| 4 | C1-C2-C3-N4 152°; N5-C6-N7-O8 133°; C6-N7-O8-H24 116°; C1-C2-C13-C14 56°; C2 on C13 equatorial | 0.75 |
| 5 | C1-C2-C3-N4 153°; N5-C6-N7-O8 -132°; C6-N7-O8-H24 -116°; C1-C2-C13-C14 57°; C2 on C13 equatorial | 0.77 |

C=C[C@H](O/C=C/C(N)=O)N(C)C:

| conformer | shape | ΔE (kcal/mol) |
| --- | --- | --- |
| 1 | C1-C2-C3-O4 -149°; C2-C3-O4-C5 76°; C3-O4-C5-C6 -5°; C5-C6-C7-N8 178°; C6-C7-N8-H19 -15° | 0.00 |
| 2 | C1-C2-C3-O4 -137°; C2-C3-O4-C5 171°; C3-O4-C5-C6 177°; C5-C6-C7-N8 179°; C6-C7-N8-H19 -12° | 0.17 |
| 3 | C1-C2-C3-O4 -121°; C2-C3-O4-C5 75°; C3-O4-C5-C6 -178°; C5-C6-C7-N8 -179°; C6-C7-N8-H19 -174° | 0.30 |
| 4 | C1-C2-C3-O4 -135°; C2-C3-O4-C5 162°; C3-O4-C5-C6 5°; C5-C6-C7-N8 -178°; C6-C7-N8-H19 16° | 0.62 |
| 5 | C1-C2-C3-O4 152°; C2-C3-O4-C5 -48°; C3-O4-C5-C6 -172°; C5-C6-C7-N8 -180°; C6-C7-N8-H19 -172° | 0.72 |

C=C[C@H](O/C=C\C(N)=O)N(C)C:

| conformer | shape | ΔE (kcal/mol) |
| --- | --- | --- |
| 1 | C1-C2-C3-O4 -3°; C2-C3-O4-C5 86°; C3-O4-C5-C6 -171°; C5-C6-C7-N8 4°; C6-C7-N8-H19 -177° | 0.00 |
| 2 | C1-C2-C3-O4 -123°; C2-C3-O4-C5 75°; C3-O4-C5-C6 -177°; C5-C6-C7-N8 0°; C6-C7-N8-H19 0° | 1.68 |
| 3 | C1-C2-C3-O4 -125°; C2-C3-O4-C5 72°; C3-O4-C5-C6 176°; C5-C6-C7-N8 -1°; C6-C7-N8-H19 178° | 1.70 |
| 4 | C1-C2-C3-O4 151°; C2-C3-O4-C5 88°; C3-O4-C5-C6 -165°; C5-C6-C7-N8 -1°; C6-C7-N8-H19 176° | 1.75 |
| 5 | C1-C2-C3-O4 -19°; C2-C3-O4-C5 -63°; C3-O4-C5-C6 -161°; C5-C6-C7-N8 2°; C6-C7-N8-H19 -174° | 2.44 |

CC(=O)Nc1cccc(-c2ccc(Cl)cc2)c1:

| conformer | shape | ΔE (kcal/mol) |
| --- | --- | --- |
| 1 | C1-C2-N4-C5 175°; C2-N4-C5-C6 -171°; C8-C9-C10-C11 -36° | 0.00 |
| 2 | C1-C2-N4-C5 177°; C2-N4-C5-C6 5°; C8-C9-C10-C11 -140° | 0.36 |
| 3 | C1-C2-N4-C5 1°; C2-N4-C5-C6 137°; C8-C9-C10-C11 38° | 2.63 |
| 4 | C1-C2-N4-C5 -2°; C2-N4-C5-C6 49°; C8-C9-C10-C11 -141° | 2.88 |